# Enthalpies of homolysis (calculated, gas phase, 298.15 K, from a machine-learned potential, ±0.019 eV)

## C=CC1=CC1C=C

bond: radicals formed | enthalpy of homolysis (eV)
C-C: [CH]=C + C=CC1[C]=C1 | 4.900
C-H: [CH]=CC1=CC1C=C + [H] | 4.897
C-H: [CH]=CC1C=C1C=C + [H] | 4.833
C-H: C=[C]C1C=C1C=C + [H] | 4.724
C-H: C=[C]C1=CC1C=C + [H] | 4.647
C-H: C=CC1=[C]C1C=C + [H] | 4.583
C-C: C=CC1=C[CH]1 + [CH]=C | 4.382
C-H: C=C[C]1C=C1C=C + [H] | 3.760

## C=CC1C=C1

C-H: [CH]=CC1C=C1 + [H] | 4.833
C-H: C=[C]C1C=C1 + [H] | 4.722
C-H: C=CC1[C]=C1 + [H] | 4.593
C-C: [CH]=C + [CH]1C=C1 | 4.471
C-H: C=C[C]1C=C1 + [H] | 3.899

## C=CC1C=C1C#N

C-C: C=CC1[C]=C1 + [C]#N | 5.450
C-H: [CH]=CC1C=C1C#N + [H] | 4.845
C-H: C=[C]C1C=C1C#N + [H] | 4.719
C-H: C=CC1[C]=C1C#N + [H] | 4.646
C-C: [CH]=C + N#CC1=C[CH]1 | 4.238
C-H: C=C[C]1C=C1C#N + [H] | 3.836

## C=CC1C=C1N(C)C

C-H: [CH]=CC1C=C1N(C)C + [H] | 4.829
C-H: C=[C]C1C=C1N(C)C + [H] | 4.719
C-H: C=CC1[C]=C1N(C)C + [H] | 4.708
C-C: [CH]=C + CN(C)C1=C[CH]1 | 4.242
C-N: C=CC1[C]=C1 + C[N]C | 4.055
C-H: [CH2]N(C)C1=CC1C=C + [H] | 3.998
C-H: C=C[C]1C=C1N(C)C + [H] | 3.651
C-N: C=CC1C=C1[N]C + [CH3] | 3.040

## C=CCC1=CC1C

C-H: [CH]=CCC1=CC1C + [H] | 4.823
C-H: C=[C]CC1=CC1C + [H] | 4.692
C-H: C=CCC1=[C]C1C + [H] | 4.629
C-H: C=CCC1=C[C]1C + [H] | 4.256
C-H: [CH2]C1C=C1CC=C + [H] | 4.192
C-C: C=CCC1=C[CH]1 + [CH3] | 3.874
C-C: [CH2]C=C + CC1[C]=C1 | 3.681
C-C: [CH]=C + [CH2]C1=CC1C | 3.669
C-H: C=C[CH]C1=CC1C + [H] | 3.234

## C=CCC1=CC1CN

C-H: [CH]=CCC1=CC1CN + [H] | 4.827
C-H: C=[C]CC1=CC1CN + [H] | 4.705
C-H: C=CCC1=[C]C1CN + [H] | 4.638
N-H: C=CCC1=CC1C[NH] + [H] | 4.335
C-H: C=CCC1=C[C]1CN + [H] | 4.275
C-H: C=CCC1=CC1[CH]N + [H] | 3.995
C-C: [CH2]C=C + NCC1[C]=C1 | 3.702
C-C: [CH]=C + [CH2]C1=CC1CN | 3.685
C-C: C=CCC1=C[CH]1 + [CH2]N | 3.583
C-N: [CH2]C1C=C1CC=C + [NH2] | 3.535
C-H: C=C[CH]C1=CC1CN + [H] | 3.241